**Conformers, computed (gas phase, atoms numbered as in the SMILES, hydrogens last, machine-learned potential, ±0.004 eV)**

O=[N+]([O-])[C@@]12[C@H](CC[C@@H]1F)OC[C@H]1[C@H](OC(F)(F)F)CC[C@@H]12:

{"conformer": "1", "shape": "O1-N2-C4-C5 87°; C12-C13-O14-C15 153°; C13-O14-C15-F16 174°; N2 on C4 axial; C8 on C4 equatorial; C6 on C5 equatorial; C13 on C12 equatorial; C20 on C21 equatorial", "delta_e_ev": 0.000}
{"conformer": "2", "shape": "O1-N2-C4-C5 85°; C12-C13-O14-C15 112°; C13-O14-C15-F16 62°; N2 on C4 axial; C8 on C4 equatorial; C6 on C5 equatorial; C13 on C12 equatorial; C20 on C21 equatorial", "delta_e_ev": 0.006}
{"conformer": "3", "shape": "O1-N2-C4-C5 -156°; C12-C13-O14-C15 68°; C13-O14-C15-F16 163°; N2 on C4 axial; C8 on C4 equatorial; C6 on C5 equatorial; C13 on C12 equatorial; C20 on C21 equatorial", "delta_e_ev": 0.085}
{"conformer": "4", "shape": "O1-N2-C4-C5 86°; C12-C13-O14-C15 -41°; C13-O14-C15-F16 -165°; N2 on C4 axial; C8 on C4 equatorial; C6 on C5 equatorial; C13 on C12 equatorial; C20 on C21 equatorial", "delta_e_ev": 0.127}

CC(=O)N[C@@H]1S[C@@H]([C@@H](NC2CCCCC2)Oc2nnns2)[C@@H]1CN:

{"conformer": "1", "shape": "C1-C2-N4-C5 176°; C2-N4-C5-S6 -107°; S6-C7-C8-N9 176°; C7-C8-N9-C10 -170°; C8-N9-C10-C11 -91°; N9 on C10 equatorial; hydrogen bond N4-H···N24 2.10 Å", "delta_e_ev": 0.000}
{"conformer": "2", "shape": "C1-C2-N4-C5 179°; C2-N4-C5-S6 -111°; S6-C7-C8-N9 176°; C7-C8-N9-C10 -131°; C8-N9-C10-C11 71°; N9 on C10 equatorial; hydrogen bond N4-H···N24 2.12 Å", "delta_e_ev": 0.103}
{"conformer": "3", "shape": "C1-C2-N4-C5 -13°; C2-N4-C5-S6 -101°; S6-C7-C8-N9 -76°; C7-C8-N9-C10 55°; C8-N9-C10-C11 69°; N9 on C10 equatorial", "delta_e_ev": 0.152}
{"conformer": "4", "shape": "C1-C2-N4-C5 178°; C2-N4-C5-S6 -102°; S6-C7-C8-N9 52°; C7-C8-N9-C10 -173°; C8-N9-C10-C11 62°; N9 on C10 equatorial; hydrogen bond N4-H···N24 2.08 Å", "delta_e_ev": 0.170}
{"conformer": "5", "shape": "C1-C2-N4-C5 -13°; C2-N4-C5-S6 -96°; S6-C7-C8-N9 63°; C7-C8-N9-C10 -159°; C8-N9-C10-C11 -66°; N9 on C10 equatorial", "delta_e_ev": 0.262}

CC(=O)N[C@@H]1S[C@@H]([C@H](NC2CCCCC2)Oc2nnns2)[C@H]1CN:

{"conformer": "1", "shape": "C1-C2-N4-C5 177°; C2-N4-C5-S6 -110°; S6-C7-C8-N9 32°; C7-C8-N9-C10 177°; C8-N9-C10-C11 171°; N9 on C10 equatorial", "delta_e_ev": 0.000}
{"conformer": "2", "shape": "C1-C2-N4-C5 -179°; C2-N4-C5-S6 -162°; S6-C7-C8-N9 178°; C7-C8-N9-C10 102°; C8-N9-C10-C11 175°; N9 on C10 equatorial; hydrogen bond N9-H···N24 2.05 Å", "delta_e_ev": 0.173}
{"conformer": "3", "shape": "C1-C2-N4-C5 178°; C2-N4-C5-S6 -118°; S6-C7-C8-N9 45°; C7-C8-N9-C10 168°; C8-N9-C10-C11 73°", "delta_e_ev": 0.323}
{"conformer": "4", "shape": "C1-C2-N4-C5 -180°; C2-N4-C5-S6 -159°; S6-C7-C8-N9 -62°; C7-C8-N9-C10 -52°; C8-N9-C10-C11 171°", "delta_e_ev": 0.334}

CC(=O)N[C@@H]1S[C@H]([C@@H](NC2CCCCC2)Oc2nnns2)[C@@H]1CN:

{"conformer": "1", "shape": "C1-C2-N4-C5 -21°; C2-N4-C5-S6 -83°; S6-C7-C8-N9 -38°; C7-C8-N9-C10 -174°; C8-N9-C10-C11 75°; N9 on C10 equatorial; hydrogen bond N4-H···N9 2.19 Å", "delta_e_ev": 0.000}
{"conformer": "2", "shape": "C1-C2-N4-C5 2°; C2-N4-C5-S6 -78°; S6-C7-C8-N9 -39°; C7-C8-N9-C10 -178°; C8-N9-C10-C11 39°; N9 on C10 equatorial; hydrogen bond N4-H···N24 2.05 Å", "delta_e_ev": 0.210}
{"conformer": "3", "shape": "C1-C2-N4-C5 -179°; C2-N4-C5-S6 -168°; S6-C7-C8-N9 53°; C7-C8-N9-C10 -176°; C8-N9-C10-C11 -164°; N9 on C10 equatorial", "delta_e_ev": 0.221}

C=C[C@@H](C[C@H](C=C)C(C)=O)SC:

{"conformer": "1", "shape": "C1-C2-C3-C4 125°; C2-C3-C4-C5 173°; C3-C4-C5-C6 173°; C4-C5-C6-C7 123°; C4-C5-C8-C9 -149°", "delta_e_ev": 0.000}
{"conformer": "2", "shape": "C1-C2-C3-C4 128°; C2-C3-C4-C5 -62°; C3-C4-C5-C6 -65°; C4-C5-C6-C7 124°; C4-C5-C8-C9 -152°", "delta_e_ev": 0.035}
{"conformer": "3", "shape": "C1-C2-C3-C4 125°; C2-C3-C4-C5 174°; C3-C4-C5-C6 178°; C4-C5-C6-C7 -6°; C4-C5-C8-C9 -153°", "delta_e_ev": 0.064}
{"conformer": "4", "shape": "C1-C2-C3-C4 114°; C2-C3-C4-C5 66°; C3-C4-C5-C6 -158°; C4-C5-C6-C7 125°; C4-C5-C8-C9 -144°", "delta_e_ev": 0.077}
{"conformer": "5", "shape": "C1-C2-C3-C4 116°; C2-C3-C4-C5 176°; C3-C4-C5-C6 178°; C4-C5-C6-C7 124°; C4-C5-C8-C9 -150°", "delta_e_ev": 0.080}

C=C[C@H](C[C@H](C=C)C(C)=O)SC:

{"conformer": "1", "shape": "C1-C2-C3-C4 -127°; C2-C3-C4-C5 53°; C3-C4-C5-C6 178°; C4-C5-C6-C7 123°; C4-C5-C8-C9 -151°", "delta_e_ev": 0.000}
{"conformer": "2", "shape": "C1-C2-C3-C4 -127°; C2-C3-C4-C5 176°; C3-C4-C5-C6 -60°; C4-C5-C6-C7 122°; C4-C5-C8-C9 -154°", "delta_e_ev": 0.011}
{"conformer": "3", "shape": "C1-C2-C3-C4 -126°; C2-C3-C4-C5 179°; C3-C4-C5-C6 -156°; C4-C5-C6-C7 126°; C4-C5-C8-C9 -146°", "delta_e_ev": 0.046}
{"conformer": "4", "shape": "C1-C2-C3-C4 -123°; C2-C3-C4-C5 69°; C3-C4-C5-C6 -176°; C4-C5-C6-C7 -7°; C4-C5-C8-C9 49°", "delta_e_ev": 0.064}
{"conformer": "5", "shape": "C1-C2-C3-C4 19°; C2-C3-C4-C5 65°; C3-C4-C5-C6 -176°; C4-C5-C6-C7 124°; C4-C5-C8-C9 -154°", "delta_e_ev": 0.080}